Calculated bond dissociation enthalpy by substituent (gas phase, 298.15 K, machine-learned potential, ±0.5 kcal/mol):

substituent     molecule               product                         bond dissociation enthalpy (kcal/mol)
chloro          CC#CCC(Cl)CO           CC#CCC(Cl)[CH]O + [H]           95.3
methylthio      CC#CCC(CO)SC           CC#CCC([CH]O)SC + [H]           93.5
4-fluorophenyl  CC#CCC(CO)c1ccc(F)cc1  CC#CCC([CH]O)c1ccc(F)cc1 + [H]  93.9
hydroxy         CC#CCC(O)CO            CC#CCC(O)[CH]O + [H]            96.6
2-thienyl       CC#CCC(CO)c1cccs1      CC#CCC([CH]O)c1cccs1 + [H]      96.2
silyl           CC#CCC([SiH3])CO       CC#CCC([SiH3])[CH]O + [H]       93.6
H               CC#CCCCO               CC#CCC[CH]O + [H]               93.9
cyanomethyl     CC#CCC(CO)CC#N         CC#CCC([CH]O)CC#N + [H]         95.9

substituent    molecule                     product                              bond dissociation enthalpy (kcal/mol)
vinyl          C=CCOC(=O)c1cccc(C=C)c1      C=CCOC(=O)c1[c]c(C=C)ccc1 + [H]      113.2
methyl         C=CCOC(=O)c1cccc(C)c1        C=CCOC(=O)c1[c]c(C)ccc1 + [H]        113.3
cyano          C=CCOC(=O)c1cccc(C#N)c1      C=CCOC(=O)c1[c]c(C#N)ccc1 + [H]      115.6
methoxy        C=CCOC(=O)c1cccc(OC)c1       C=CCOC(=O)c1[c]c(OC)ccc1 + [H]       113.9
amino          C=CCOC(=O)c1cccc(N)c1        C=CCOC(=O)c1[c]c(N)ccc1 + [H]        114.3
dimethylamino  C=CCOC(=O)c1cccc(N(C)C)c1    C=CCOC(=O)c1[c]c(N(C)C)ccc1 + [H]    112.2
bromo          C=CCOC(=O)c1cccc(Br)c1       C=CCOC(=O)c1[c]c(Br)ccc1 + [H]       114.9
chloro         C=CCOC(=O)c1cccc(Cl)c1       C=CCOC(=O)c1[c]c(Cl)ccc1 + [H]       115.3
ethyl          C=CCOC(=O)c1cccc(CC)c1       C=CCOC(=O)c1[c]c(CC)ccc1 + [H]       113.3
H              C=CCOC(=O)c1ccccc1           C=CCOC(=O)c1[c]cccc1 + [H]           113.5
acetoxy        C=CCOC(=O)c1cccc(OC(C)=O)c1  C=CCOC(=O)c1[c]c(OC(C)=O)ccc1 + [H]  114.0
formyl         C=CCOC(=O)c1cccc(C=O)c1      C=CCOC(=O)c1[c]c(C=O)ccc1 + [H]      114.4

substituent      molecule               product                        bond dissociation enthalpy (kcal/mol)
hydroxy          OCCc1cccc(F)c1         OCCc1c[c]cc(F)c1 + [H]         113.0
trifluoromethyl  Fc1cccc(CCC(F)(F)F)c1  Fc1c[c]cc(CCC(F)(F)F)c1 + [H]  113.1
dimethylamino    CN(C)CCc1cccc(F)c1     CN(C)CCc1c[c]cc(F)c1 + [H]     112.9
bromo            Fc1cccc(CCBr)c1        Fc1c[c]cc(CCBr)c1 + [H]        113.1
H                CCc1cccc(F)c1          CCc1c[c]cc(F)c1 + [H]          112.8
phenyl           Fc1cccc(CCc2ccccc2)c1  Fc1c[c]cc(CCc2ccccc2)c1 + [H]  112.8
ethynyl          C#CCCc1cccc(F)c1       C#CCCc1c[c]cc(F)c1 + [H]       113.0
acetoxy          CC(=O)OCCc1cccc(F)c1   CC(=O)OCCc1c[c]cc(F)c1 + [H]   113.0
aminomethyl      NCCCc1cccc(F)c1        NCCCc1c[c]cc(F)c1 + [H]        112.6
carboxy          O=C(O)CCc1cccc(F)c1    O=C(O)CCc1c[c]cc(F)c1 + [H]    112.9
fluoro           FCCc1cccc(F)c1         FCCc1c[c]cc(F)c1 + [H]         113.1
methyl           CCCc1cccc(F)c1         CCCc1c[c]cc(F)c1 + [H]         112.8